## Conformers, calculated (gas phase, atoms numbered as in the SMILES, hydrogens last, machine-learned potential, ±0.1 kcal/mol)

### C=CO[C@H](/C=C/[S@@](C)=O)CF

conformer: shape | relative energy (kcal/mol)
1: C1-C2-O3-C4 7°; C2-O3-C4-C5 -82°; O3-C4-C5-C6 -9°; C5-C6-S7-C8 -116°; O3-C4-C10-F11 -69° | 0.00
2: C1-C2-O3-C4 7°; C2-O3-C4-C5 -82°; O3-C4-C5-C6 -4°; C5-C6-S7-C8 -118°; O3-C4-C10-F11 -177° | 0.91
3: C1-C2-O3-C4 1°; C2-O3-C4-C5 -74°; O3-C4-C5-C6 151°; C5-C6-S7-C8 -118°; O3-C4-C10-F11 -174° | 1.29
4: C1-C2-O3-C4 -176°; C2-O3-C4-C5 -156°; O3-C4-C5-C6 -1°; C5-C6-S7-C8 -117°; O3-C4-C10-F11 -69° | 1.45
5: C1-C2-O3-C4 1°; C2-O3-C4-C5 -78°; O3-C4-C5-C6 -126°; C5-C6-S7-C8 -115°; O3-C4-C10-F11 67° | 3.06

### C=CO[C@H](/C=C\[S@@](C)=O)CF

1: C1-C2-O3-C4 -1°; C2-O3-C4-C5 -75°; O3-C4-C5-C6 156°; C5-C6-S7-C8 -119°; O3-C4-C10-F11 69° | 0.00
2: C1-C2-O3-C4 2°; C2-O3-C4-C5 -77°; O3-C4-C5-C6 162°; C5-C6-S7-C8 -117°; O3-C4-C10-F11 -64° | 0.70
3: C1-C2-O3-C4 1°; C2-O3-C4-C5 -159°; O3-C4-C5-C6 153°; C5-C6-S7-C8 -114°; O3-C4-C10-F11 68° | 0.75
4: C1-C2-O3-C4 8°; C2-O3-C4-C5 -78°; O3-C4-C5-C6 -40°; C5-C6-S7-C8 106°; O3-C4-C10-F11 -68° | 1.57